Computed bond strengths of C#Cc1cccc(P(C)(C)=O)c1 (gas phase, 298.15 K, ±2 kJ/mol):

| bond | radicals formed | bond dissociation enthalpy (kJ/mol) |
| --- | --- | --- |
| C-C | [C]#C + CP(C)(=O)c1c[c]ccc1 | 584 |
| C-H | [C]#Cc1cccc(P(C)(C)=O)c1 + [H] (hydrogen atom) | 549 |
| C-H | C#Cc1[c]ccc(P(C)(C)=O)c1 + [H] (hydrogen atom) | 477 |
| C-H | C#Cc1c[c]cc(P(C)(C)=O)c1 + [H] (hydrogen atom) | 472 |
| C-H | C#Cc1[c]c(P(C)(C)=O)ccc1 + [H] (hydrogen atom) | 471 |
| C-H | C#Cc1cc[c]c(P(C)(C)=O)c1 + [H] (hydrogen atom) | 469 |
| C-H | C#Cc1cccc(P([CH2])(C)=O)c1 + [H] (hydrogen atom) | 431 |
| C-P | C#Cc1c[c]ccc1 + C[P](C)=O | 407 |
| C-P | C#Cc1cccc([P](C)=O)c1 + [CH3] (methyl radical) | 358 |